Conformers (calculated, gas phase, atoms numbered as in the SMILES, hydrogens last, machine-learned potential, ±0.1 kcal/mol)

**CCO[C@@H]1C[C@@]2(OC)CCC[C@](F)(OCBr)[C@@]2(N)N1**

conformer  shape                                                                                                                                                                                                                   ΔE (kcal/mol)
1          C1-C2-O3-C4 177°; C2-O3-C4-C5 -168°; C5-C6-O7-C8 50°; C11-C12-O14-C15 76°; C12-O14-C15-Br16 98°; C5 on C6 equatorial; O7 on C6 axial; F13 on C12 equatorial; O14 on C12 axial; N18 on C17 equatorial; N19 on C17 axial  0.00
2          C1-C2-O3-C4 163°; C2-O3-C4-C5 59°; C5-C6-O7-C8 64°; C11-C12-O14-C15 -170°; C12-O14-C15-Br16 -78°                                                                                                                        3.12
3          C1-C2-O3-C4 179°; C2-O3-C4-C5 -167°; C5-C6-O7-C8 69°; C11-C12-O14-C15 150°; C12-O14-C15-Br16 -96°                                                                                                                       3.36
4          C1-C2-O3-C4 162°; C2-O3-C4-C5 54°; C5-C6-O7-C8 163°; C11-C12-O14-C15 56°; C12-O14-C15-Br16 -97°                                                                                                                         3.74
5          C1-C2-O3-C4 71°; C2-O3-C4-C5 -96°; C5-C6-O7-C8 158°; C11-C12-O14-C15 58°; C12-O14-C15-Br16 169°; C5 on C6 equatorial; O7 on C6 axial; F13 on C12 equatorial; O14 on C12 axial; N18 on C17 equatorial; N19 on C17 axial  3.87

**CCO[C@@H]1C[C@@]2(OC)CCC[C@](F)(OCBr)[C@]2(N)N1**

conformer  shape                                                                                              ΔE (kcal/mol)
1          C1-C2-O3-C4 179°; C2-O3-C4-C5 -172°; C5-C6-O7-C8 52°; C11-C12-O14-C15 161°; C12-O14-C15-Br16 137°  0.00
2          C1-C2-O3-C4 -75°; C2-O3-C4-C5 -154°; C5-C6-O7-C8 75°; C11-C12-O14-C15 55°; C12-O14-C15-Br16 -98°   0.37
3          C1-C2-O3-C4 177°; C2-O3-C4-C5 -169°; C5-C6-O7-C8 75°; C11-C12-O14-C15 31°; C12-O14-C15-Br16 70°    0.94
4          C1-C2-O3-C4 179°; C2-O3-C4-C5 178°; C5-C6-O7-C8 50°; C11-C12-O14-C15 30°; C12-O14-C15-Br16 71°     2.82
5          C1-C2-O3-C4 117°; C2-O3-C4-C5 65°; C5-C6-O7-C8 76°; C11-C12-O14-C15 160°; C12-O14-C15-Br16 -103°   4.36

**CCO[C@@H]1C[C@@]2([Si](C)(C)C)C[C@H]2[C@@H]1OC(=O)n1ccnn1**

conformer  shape                                                                                                ΔE (kcal/mol)
1          C1-C2-O3-C4 -173°; C2-O3-C4-C5 -153°; C5-C6-Si7-C8 179°; C12-C13-O14-C15 162°; C13-O14-C15-O16 -16°  0.00
2          C1-C2-O3-C4 -178°; C2-O3-C4-C5 -71°; C5-C6-Si7-C8 -175°; C12-C13-O14-C15 155°; C13-O14-C15-O16 -13°  0.78
3          C1-C2-O3-C4 83°; C2-O3-C4-C5 -152°; C5-C6-Si7-C8 58°; C12-C13-O14-C15 162°; C13-O14-C15-O16 -15°     1.53
4          C1-C2-O3-C4 -70°; C2-O3-C4-C5 -65°; C5-C6-Si7-C8 70°; C12-C13-O14-C15 155°; C13-O14-C15-O16 -12°     2.20
5          C1-C2-O3-C4 75°; C2-O3-C4-C5 -174°; C5-C6-Si7-C8 -180°; C12-C13-O14-C15 83°; C13-O14-C15-O16 6°      3.19